Bonds broken and formed (calculated, isolated molecules, 298.15 K, bond dissociation enthalpies in kJ/mol, machine-learned potential, ±2 kJ/mol)

O=[N+]([O-])CCCl + OO → O + O=[N+]([O-])C(O)CCl; broken H-C in O=[N+]([O-])CCCl 410, O-O in OO 210; formed H-O in O 496, C-O in O=[N+]([O-])C(O)CCl 405; ΔH 620 - 901 = -281 kJ/mol

N#CC1OC1CCO + N → NCCO + N#CC1CO1; broken C-C in N#CC1OC1CCO 414, N-H in N 449; formed C-N in NCCO 369, C-H in N#CC1CO1 438; ΔH 863 - 807 = 56 kJ/mol